**Vibrations, calculated (isolated molecules, harmonic)**

c1cc(-c2ccnc(C3CCC3)n2)ccn1, C13H13N3:

Harmonic vibrations (cm^-1): 28, 43, 69, 89, 119, 139, 218, 246, 294, 317, 375, 384, 409, 460, 520, 577, 631, 671, 679, 684, 733, 756, 780, 819, 826, 833, 869, 891, 909, 941, 951, 955, 985, 1004, 1005, 1008, 1010, 1036, 1050, 1088, 1095, 1110, 1125, 1155, 1204, 1210, 1240, 1247, 1253, 1258, 1261, 1264, 1286, 1289, 1326, 1354, 1389, 1426, 1446, 1480, 1483, 1491, 1516, 1533, 1588, 1617, 1622, 1649, 3068, 3068, 3073, 3103, 3121, 3131, 3142, 3175, 3176, 3179, 3202, 3219, 3220
Zero-point energy: 149.0 kcal/mol
Entropy at 298.15 K (vibrations below 60 cm^-1 counted as 60): 475.6 J/(mol K)
Rotational constants (GHz): 0.974, 0.323, 0.255

CSC(=O)CC(=O)S(C)(=O)=O, C5H8O4S2:

Harmonic vibrations (cm^-1): 15, 32, 54, 103, 113, 129, 163, 188, 191, 216, 288, 299, 330, 380, 470, 494, 517, 538, 598, 650, 742, 784, 827, 924, 972, 977, 984, 993, 1043, 1088, 1172, 1230, 1312, 1350, 1357, 1371, 1450, 1452, 1460, 1468, 1479, 1734, 1804, 3067, 3067, 3068, 3133, 3169, 3171, 3174, 3190
Zero-point energy: 84.0 kcal/mol
Entropy at 298.15 K (vibrations below 60 cm^-1 counted as 60): 481.2 J/(mol K)
Rotational constants (GHz): 1.667, 0.492, 0.465

C#CCCBc1cccs1, C8H9BS:

Harmonic vibrations (cm^-1): 22, 42, 95, 111, 193, 216, 291, 332, 349, 484, 502, 574, 611, 642, 642, 648, 673, 743, 770, 850, 867, 872, 885, 934, 943, 1021, 1040, 1065, 1094, 1104, 1174, 1184, 1231, 1277, 1351, 1356, 1399, 1439, 1445, 1488, 1543, 2172, 2589, 2993, 3046, 3062, 3090, 3209, 3226, 3247, 3465
Zero-point energy: 90.9 kcal/mol
Entropy at 298.15 K (vibrations below 60 cm^-1 counted as 60): 422.2 J/(mol K)
Rotational constants (GHz): 2.519, 0.550, 0.540